**Calculated bond strengths (gas phase, 298.15 K, some bonds left out, from a machine-learned potential, ±0.5 kcal/mol)**

**C=CCOC(=O)C(N)O**

bond	radicals formed	bond dissociation enthalpy (kcal/mol)
C-C	[CH]=C + [CH2]OC(=O)C(N)O	100.0
C-O	C=CC[O] + NC(O)[C]=O	101.7
C-C	C=CCO[C]=O + N[CH]O	88.1
C-N	C=CCOC(=O)[CH]O + [NH2]	75.5
C-O	C=CCOC(=O)[CH]N + [OH]	80.1
C-H	[CH]=CCOC(=O)C(N)O + [H]	111.7
C-H	C=[C]COC(=O)C(N)O + [H]	110.1
C-H	C=C[CH]OC(=O)C(N)O + [H]	85.3
C-H	C=CCOC(=O)[C](N)O + [H]	78.1
N-H	C=CCOC(=O)C([NH])O + [H]	103.1
O-H	C=CCOC(=O)C(N)[O] + [H]	108.8

**CC(N)C(=O)OCBr**

bond	radicals formed	bond dissociation enthalpy (kcal/mol)
C-C	[CH3] + N[CH]C(=O)OCBr	70.3
C-N	C[CH]C(=O)OCBr + [NH2]	81.7
C-C	C[CH]N + O=[C]OCBr	87.8
C-O	CC(N)[C]=O + [O]CBr	95.9
C-Br	[CH2]OC(=O)C(C)N + [Br]	68.3
C-H	[CH2]C(N)C(=O)OCBr + [H]	102.7
C-H	C[C](N)C(=O)OCBr + [H]	77.9
N-H	CC([NH])C(=O)OCBr + [H]	101.6
C-H	CC(N)C(=O)O[CH]Br + [H]	99.7

**CC(N)C(=O)OCC#N**

bond	radicals formed	bond dissociation enthalpy (kcal/mol)
C-N	C[CH]C(=O)OCC#N + [NH2]	79.5
C-C	C[CH]N + N#CCO[C]=O	88.6
C-O	CC(N)[C]=O + N#CC[O]	99.6
C-C	[CH2]OC(=O)C(C)N + [C]#N	114.4
C-H	[CH2]C(N)C(=O)OCC#N + [H]	102.7
C-H	C[C](N)C(=O)OCC#N + [H]	77.9
N-H	CC([NH])C(=O)OCC#N + [H]	102.0
C-H	CC(N)C(=O)O[CH]C#N + [H]	90.5

**CC(N)C(=O)OCCO**

bond	radicals formed	bond dissociation enthalpy (kcal/mol)
C-C	[CH3] + N[CH]C(=O)OCCO	71.1
C-N	C[CH]C(=O)OCCO + [NH2]	79.6
C-C	C[CH]N + O=[C]OCCO	86.6
C-O	CC(N)[C]=O + [O]CCO	99.2
C-C	[CH2]OC(=O)C(C)N + [CH2]O	87.4
C-O	[CH2]COC(=O)C(C)N + [OH]	95.7
C-H	[CH2]C(N)C(=O)OCCO + [H]	102.5
C-H	C[C](N)C(=O)OCCO + [H]	78.0
N-H	CC([NH])C(=O)OCCO + [H]	101.6
C-H	CC(N)C(=O)O[CH]CO + [H]	99.3
C-H	CC(N)C(=O)OC[CH]O + [H]	91.3
O-H	CC(N)C(=O)OCC[O] + [H]	106.8

**CC(N)C(=O)OCO**

bond	radicals formed	bond dissociation enthalpy (kcal/mol)
C-C	[CH3] + N[CH]C(=O)OCO	70.4
C-N	C[CH]C(=O)OCO + [NH2]	79.5
C-C	C[CH]N + O=[C]OCO	87.3
C-O	CC(N)[C]=O + [O]CO	98.3
C-O	[CH2]OC(=O)C(C)N + [OH]	100.7
C-H	[CH2]C(N)C(=O)OCO + [H]	102.5
C-H	C[C](N)C(=O)OCO + [H]	78.1
N-H	CC([NH])C(=O)OCO + [H]	101.4
C-H	CC(N)C(=O)O[CH]O + [H]	98.1
O-H	CC(N)C(=O)OC[O] + [H]	107.3

**CC(N)C(=O)OCS**

bond	radicals formed	bond dissociation enthalpy (kcal/mol)
C-C	[CH3] + N[CH]C(=O)OCS	70.6
C-N	C[CH]C(=O)OCS + [NH2]	79.5
C-C	C[CH]N + O=[C]OCS	87.2
C-O	CC(N)[C]=O + [O]CS	98.6
C-S	[CH2]OC(=O)C(C)N + [SH]	74.6
C-H	[CH2]C(N)C(=O)OCS + [H]	102.3
C-H	C[C](N)C(=O)OCS + [H]	80.7
N-H	CC([NH])C(=O)OCS + [H]	101.5
C-H	CC(N)C(=O)O[CH]S + [H]	97.9
S-H	CC(N)C(=O)OC[S] + [H]	87.8

**CCC(N)C(=O)OC**

bond	radicals formed	bond dissociation enthalpy (kcal/mol)
C-C	[CH3] + [CH2]C(N)C(=O)OC	90.4
C-C	[CH2]C + COC(=O)[CH]N	70.3
C-N	CC[CH]C(=O)OC + [NH2]	80.5
C-C	CC[CH]N + CO[C]=O	87.0
C-O	CCC(N)[C]=O + C[O]	99.6
C-H	[CH2]CC(N)C(=O)OC + [H]	101.5
C-H	C[CH]C(N)C(=O)OC + [H]	99.8
C-H	CC[C](N)C(=O)OC + [H]	79.6
N-H	CCC([NH])C(=O)OC + [H]	100.9
C-H	[CH2]OC(=O)C(N)CC + [H]	99.4

**CCC(N)C(=O)OCF**

bond	radicals formed	bond dissociation enthalpy (kcal/mol)
C-C	[CH3] + [CH2]C(N)C(=O)OCF	90.5
C-C	[CH2]C + N[CH]C(=O)OCF	69.2
C-N	CC[CH]C(=O)OCF + [NH2]	80.1
C-C	CC[CH]N + O=[C]OCF	87.2
C-O	CCC(N)[C]=O + [O]CF	94.0
C-F	[CH2]OC(=O)C(N)CC + [F]	115.0
C-H	[CH2]CC(N)C(=O)OCF + [H]	101.5
C-H	C[CH]C(N)C(=O)OCF + [H]	99.8
C-H	CC[C](N)C(=O)OCF + [H]	78.3
N-H	CCC([NH])C(=O)OCF + [H]	101.5
C-H	CCC(N)C(=O)O[CH]F + [H]	101.8